Tautomeric equilibria, calculated (isolated molecules, 298.15 K, machine-learned potential, ±1.5 kJ/mol):

tautomer A: tautomer B, ΔH (A to B) (kJ/mol), ΔG (A to B) (kJ/mol)
CCCC(N)C=CO: CCCC(N)CC=O, -28.2, -32.5
CC(C)OC(O)=CCN: CC(C)OC(=O)CCN, -95.2, -96.7
S=c1[nH]c(C2CC2)cs1: Sc1nc(C2CC2)cs1, 14.8, 12.6
N=C(O)CNC=CC=O: NC(=O)CN=CCC=O, -32.9, -36.0
N=C(O)CN=CC=CO: NC(=O)CN=CCC=O, -33.2, -40.0
N=C(O)CN=CCC=O: NC(=O)CN=CCC=O, -51.1, -52.6
NC(O)=CN=CC=CO: NC(=O)CN=CCC=O, -54.9, -61.4
C=CC=C(O)Br: C=CCC(=O)Br, -60.7, -59.9
NC1=CCC(=O)O1: Nc1ccc(O)o1, 65.3, 62.4
N=C1CC=C(O)O1: Nc1ccc(O)o1, 3.8, 1.7
N=C1CCC(=O)O1: Nc1ccc(O)o1, 98.6, 97.0
C=C(O)NCN=CCN: CC(=O)NCN=CCN, -96.3, -98.9
CC(O)=NCN=CCN: CC(=O)NCN=CCN, -40.6, -44.3
NCC(=CO)CC1CO1: NCC(C=O)CC1CO1, -18.4, -20.9
C=CCC(=CO)N=O: C=CCC(C=O)=NO, -72.5, -73.7
C=CCC(C=O)N=O: C=CCC(C=O)=NO, -89.3, -85.8
N=c1[nH]cc(CO)[nH]1: Nc1nc(CO)c[nH]1, -43.8, -44.0
Nc1ncc(CO)[nH]1: Nc1nc(CO)c[nH]1, -1.5, -2.2
C=C(O)OOC(=O)CN: CC(=O)OOC(=O)CN, -104.6, -109.2
CC(=O)OOC(O)C=N: CC(=O)OOC(=O)CN, -75.0, -78.6
OC(CS)=NCF: O=C(CS)NCF, -57.5, -57.8
OC(C=S)NCF: O=C(CS)NCF, -118.9, -120.9
OC(=CS)NCF: O=C(CS)NCF, -72.0, -74.3